## Reaction enthalpies from bond strengths, calculated (gas phase, 298.15 K, bond dissociation enthalpies in kcal/mol, from a machine-learned potential, ±0.6 kcal/mol)

O=C(O)COC(=O)c1cccc(S)c1 + N → Nc1cccc(S)c1 + O=COCC(=O)O; broken C-C in O=C(O)COC(=O)c1cccc(S)c1 109.0, N-H in N 107.2; formed C-N in Nc1cccc(S)c1 104.3, C-H in O=COCC(=O)O 100.4; ΔH 216.2 - 204.7 = 11.5 kcal/mol

O=Cc1ccc(C=O)nc1 + ClCl → O=CCl + O=Cc1ccc(Cl)nc1; broken C-C in O=Cc1ccc(C=O)nc1 93.3, Cl-Cl in ClCl 57.8; formed C-Cl in O=CCl 82.9, C-Cl in O=Cc1ccc(Cl)nc1 92.9; ΔH 151.1 - 175.8 = -24.7 kcal/mol

OCC1COC(c2ccccc2)C1 + OO → Oc1ccccc1 + OCC1COC(O)C1; broken C-C in OCC1COC(c2ccccc2)C1 98.3, O-O in OO 50.1; formed C-O in Oc1ccccc1 111.3, C-O in OCC1COC(O)C1 99.9; ΔH 148.4 - 211.2 = -62.8 kcal/mol

C=Cc1ccnc(CC)n1 + N → CN + C=Cc1ccnc(C)n1; broken C-C in C=Cc1ccnc(CC)n1 80.5, N-H in N 107.2; formed C-N in CN 84.2, C-H in C=Cc1ccnc(C)n1 92.6; ΔH 187.7 - 176.8 = 10.9 kcal/mol